Isomers, calculated (gas phase, 298.15 K)

**C8H11FO3 (±0.2 kcal/mol)**

| isomer | relative enthalpy (kcal/mol) |
| --- | --- |
| COC(=O)[C@]1(F)C[C@H]2CC[C@@H]2O1 | 26.6 |
| COC(=O)[C@]1(F)C[C@H]2CC[C@H]2O1 | 0.0 |
| COC(=O)[C@]1(F)C[C@@H]2CC[C@@H]2O1 | 0.8 |
| COC(=O)[C@]1(F)C[C@@H]2CC[C@H]2O1 | 26.6 |

**C10H11NO4S (±0.7 kcal/mol)**

| isomer | relative enthalpy (kcal/mol) |
| --- | --- |
| C[S@](=O)[C@@H](C=O)Cc1ccc([N+](=O)[O-])cc1 | 91.9 |
| CS(=O)(=O)[C@H](C=O)NC(=O)c1ccccc1 | 11.2 |
| O=C(O)CCSCc1ccc([N+](=O)[O-])cc1 | 54.1 |
| COC(=O)CSCc1ccc([N+](=O)[O-])cc1 | 63.9 |
| CC(=O)OCSCc1ccc([N+](=O)[O-])cc1 | 61.2 |
| CS(=O)(=O)c1cccc(C(=O)CC(N)=O)c1 | 0.0 |
| CS(=O)(=O)[C@H]1C(=O)N[C@@H]1Oc1ccccc1 | 26.7 |
| CS(=O)(=O)C(=O)CC(=O)c1ccc(N)cc1 | 18.1 |

**C12H9FN2O (±0.7 kcal/mol)**

| isomer | relative enthalpy (kcal/mol) |
| --- | --- |
| NC(=O)c1ncccc1-c1ccc(F)cc1 | 0.0 |
| O=Cc1ccc(/N=C(\F)c2ccc[nH]2)cc1 | 21.3 |
| CCc1ccc(C#Cc2ncno2)cc1F | 75.7 |
| CC(=O)c1nccc(-c2ccc(F)cc2)n1 | 14.9 |

**C9H8BrN (±0.5 kcal/mol)**

| isomer | relative enthalpy (kcal/mol) |
| --- | --- |
| N#CC[C@H](Br)c1ccccc1 | 3.4 |
| N#Cc1cccc(CCBr)c1 | 1.3 |
| C[C@H](Br)c1ccc(C#N)cc1 | 0.0 |
| C#CCNc1cccc(Br)c1 | 45.4 |
| N#C[C@H](CBr)c1ccccc1 | 5.0 |

**C7H10O3S (±0.5 kcal/mol)**

| isomer | relative enthalpy (kcal/mol) |
| --- | --- |
| C=CCOC(=S)CC(=O)OC | 24.6 |
| C#C[C@H]1C[C@H](S(C)(=O)=O)CO1 | 59.0 |
| C[S@](=O)/C=C/[C@H]1C[C@@H]1C(=O)O | 34.9 |
| COC(O)(O)Cc1cccs1 | 4.6 |
| C[S@](=O)c1ccc(CCO)o1 | 40.5 |
| CC#CC/C(O)=C/S(C)(=O)=O | 49.8 |
| C=C[C@H](CC(=O)O)S/C=C\O | 13.6 |
| CSC(=O)CC(=O)CC(C)=O | 0.0 |

**C12H16F3NO5S (±0.3 kcal/mol)**

| isomer | relative enthalpy (kcal/mol) |
| --- | --- |
| O=C(OC[N+](=O)[O-])[C@H]1C[C@H]2C[C@@H](OC(F)(F)F)CC[C@@H]2CS1 | 2.0 |
| O=C(OC[N+](=O)[O-])[C@H]1C[C@@H]2C[C@H](OC(F)(F)F)CC[C@H]2CS1 | 0.0 |
| O=C(OC[N+](=O)[O-])[C@H]1C[C@H]2C[C@H](OC(F)(F)F)CC[C@H]2CS1 | 9.3 |
| O=C(OC[N+](=O)[O-])[C@H]1C[C@H]2C[C@@H](OC(F)(F)F)CC[C@H]2CS1 | 4.8 |

**C7H6N4O (±0.5 kcal/mol)**

| isomer | relative enthalpy (kcal/mol) |
| --- | --- |
| CC(=O)NC#Cc1cnncn1 | 68.2 |
| CC(=O)c1nc2ncncc2[nH]1 | 0.0 |
| ONc1nnnc2ccccc12 | 74.6 |
| C#Cc1nncc(NC(C)=O)n1 | 60.2 |
| OCc1cnc2nnncc2c1 | 55.6 |

**C13H13BF4O5S (±0.3 kcal/mol)**

| isomer | relative enthalpy (kcal/mol) |
| --- | --- |
| CC(=O)[C@H]1CCS[C@@H]1Oc1c(F)ccc(OC(F)(F)F)c1B(O)O | 3.1 |
| CC(=O)[C@H]1CCS[C@H]1Oc1c(F)ccc(OC(F)(F)F)c1B(O)O | 0.0 |